**Calculated deprotonation enthalpies of CS(=O)(=O)C1CCN(Br)C1 (gas phase, 298.15 K, ±0.5 kcal/mol)**

ion formed: atom; deprotonation enthalpy (kcal/mol)
- CS(=O)(=O)[C-]1CCN(Br)C1: C; 358.2
- [CH2-]S(=O)(=O)C1CCN(Br)C1: C; 358.6